Reaction energies, computed (gas phase, 298.15 K, machine-learned potential, ±0.6 kcal/mol):

reaction: type; ΔH (kcal/mol); Gibbs energy of reaction (kcal/mol)
- c1cc(C2CCC2)[nH]n1 + ClCl -> ClC1(c2ccn[nH]2)CCC1 + Cl: chlorination of a saturated carbon; -31.9; -30.9
- c1cc(C2CCC2)[nH]n1 + ClCl -> Clc1cn[nH]c1C1CCC1 + Cl: chlorination of the aromatic ring; -26.8; -26.1
- c1cc(C2CCC2)n[nH]1 + ClCl -> ClC1CC(c2cc[nH]n2)C1 + Cl: chlorination of a saturated carbon; -32.6; -32.1
- c1cc(C2CCC2)n[nH]1 + [H][H] -> CCC(C)c1cc[nH]n1: opening of the four-membered ring with hydrogen; -35.6; -28.4
- c1cc(C2CO2)[nH]n1 + ClCl -> Clc1cn[nH]c1C1CO1 + Cl: chlorination of the aromatic ring; -26.1; -25.8
- c1cc(C2CO2)[nH]n1 + ClCl -> ClC1OC1c1ccn[nH]1 + Cl: chlorination of a saturated carbon; -29.7; -29.2